Effects of one substituent (computed, gas phase, 298.15 K, ±2 kJ/mol):

Bond dissociation enthalpy:

substituent,molecule,product,bond dissociation enthalpy (kJ/mol)
acetyl,CC(=O)C(O)C(=O)OCN(C)C,CC(=O)C(O)C([O])=O + [CH2]N(C)C,365
ethyl,CCC(O)C(=O)OCN(C)C,CCC(O)C([O])=O + [CH2]N(C)C,370
vinyl,C=CC(O)C(=O)OCN(C)C,C=CC(O)C([O])=O + [CH2]N(C)C,372
isopropyl,CC(C)C(O)C(=O)OCN(C)C,CC(C)C(O)C([O])=O + [CH2]N(C)C,371
nitro,CN(C)COC(=O)C(O)[N+](=O)[O-],[CH2]N(C)C + [O]C(=O)C(O)[N+](=O)[O-],385
hydroxymethyl,CN(C)COC(=O)C(O)CO,[CH2]N(C)C + [O]C(=O)C(O)CO,374
methylsulfonyl,CN(C)COC(=O)C(O)S(C)(=O)=O,[CH2]N(C)C + CS(=O)(=O)C(O)C([O])=O,390
formyl,CN(C)COC(=O)C(O)C=O,[CH2]N(C)C + [O]C(=O)C(O)C=O,369
aminomethyl,CN(C)COC(=O)C(O)CN,[CH2]N(C)C + NCC(O)C([O])=O,362
benzyl,CN(C)COC(=O)C(O)Cc1ccccc1,[CH2]N(C)C + [O]C(=O)C(O)Cc1ccccc1,370
cyano,CN(C)COC(=O)C(O)C#N,[CH2]N(C)C + N#CC(O)C([O])=O,386
acetoxy,CC(=O)OC(O)C(=O)OCN(C)C,CC(=O)OC(O)C([O])=O + [CH2]N(C)C,369
methyl,CC(O)C(=O)OCN(C)C,CC(O)C([O])=O + [CH2]N(C)C,370
trifluoromethyl,CN(C)COC(=O)C(O)C(F)(F)F,[CH2]N(C)C + [O]C(=O)C(O)C(F)(F)F,381
carbamoyl,CN(C)COC(=O)C(O)C(N)=O,[CH2]N(C)C + NC(=O)C(O)C([O])=O,369
methoxycarbonyl,COC(=O)C(O)C(=O)OCN(C)C,COC(=O)C(O)C([O])=O + [CH2]N(C)C,369
H,CN(C)COC(=O)CO,[CH2]N(C)C + [O]C(=O)CO,371
acetamido,CC(=O)NC(O)C(=O)OCN(C)C,CC(=O)NC(O)C([O])=O + [CH2]N(C)C,369
carboxy,CN(C)COC(=O)C(O)C(=O)O,[CH2]N(C)C + [O]C(=O)C(O)C(=O)O,379
methylthio,CSC(O)C(=O)OCN(C)C,CSC(O)C([O])=O + [CH2]N(C)C,352

substituent,molecule,product,bond dissociation enthalpy (kJ/mol)
chloro,NC(=O)CCCl,[CH2]C(N)=O + [CH2]Cl,356
fluoro,NC(=O)CCF,[CH2]C(N)=O + [CH2]F,372
methoxymethyl,COCCCC(N)=O,[CH2]COC + [CH2]C(N)=O,369
hydroxy,NC(=O)CCO,[CH2]C(N)=O + [CH2]O,361
acetyl,CC(=O)CCC(N)=O,[CH2]C(C)=O + [CH2]C(N)=O,347
cyano,N#CCCC(N)=O,[CH2]C#N + [CH2]C(N)=O,335
nitrosooxy,NC(=O)CCON=O,[CH2]C(N)=O + [CH2]ON=O,353
H,CCC(N)=O,[CH3] + [CH2]C(N)=O,362
acetoxy,CC(=O)OCCC(N)=O,[CH2]OC(C)=O + [CH2]C(N)=O,362
fluoromethyl,NC(=O)CCCF,[CH2]C(N)=O + [CH2]CF,369
dimethoxyphosphoryloxy,COP(=O)(OC)OCCC(N)=O,[CH2]OP(=O)(OC)OC + [CH2]C(N)=O,373
formyl,NC(=O)CCC=O,[CH2]C(N)=O + [CH2]C=O,339
amino,NCCC(N)=O,[CH2]N + [CH2]C(N)=O,341
silyl,NC(=O)CC[SiH3],[CH2]C(N)=O + [CH2][SiH3],350
phosphono,NC(=O)CCP(=O)(O)O,[CH2]C(N)=O + [CH2]P(=O)(O)O,384

Proton affinity:

substituent,molecule,product,proton affinity (kJ/mol)
vinyl,C=Cc1ncc(O)cn1,C=Cc1ncc(O)c[nH+]1,913
hydroxy,Oc1cnc(O)nc1,Oc1cnc(O)[nH+]c1,899
methoxycarbonyl,COC(=O)c1ncc(O)cn1,COC(=O)c1ncc(O)c[nH+]1,916
methylthio,CSc1ncc(O)cn1,CSc1ncc(O)c[nH+]1,913
cyano,N#Cc1ncc(O)cn1,N#Cc1ncc(O)c[nH+]1,836
dimethylamino,CN(C)c1ncc(O)cn1,CN(C)c1ncc(O)c[nH+]1,945
methylsulfonyl,CS(=O)(=O)c1ncc(O)cn1,CS(=O)(=O)c1ncc(O)c[nH+]1,881
isopropyl,CC(C)c1ncc(O)cn1,CC(C)c1ncc(O)c[nH+]1,920
carbamoyl,NC(=O)c1ncc(O)cn1,NC(=O)c1ncc(O)c[nH+]1,921
hydroxymethyl,OCc1ncc(O)cn1,OCc1ncc(O)c[nH+]1,923
carboxy,O=C(O)c1ncc(O)cn1,O=C(O)c1ncc(O)c[nH+]1,891
bromo,Oc1cnc(Br)nc1,Oc1cnc(Br)[nH+]c1,876
formyl,O=Cc1ncc(O)cn1,O=Cc1ncc(O)c[nH+]1,892
amino,Nc1ncc(O)cn1,Nc1ncc(O)c[nH+]1,916
aminomethyl,NCc1ncc(O)cn1,NCc1ncc(O)c[nH+]1,949
methoxy,COc1ncc(O)cn1,COc1ncc(O)c[nH+]1,919
tert-butyl,CC(C)(C)c1ncc(O)cn1,CC(C)(C)c1ncc(O)c[nH+]1,931
H,Oc1cncnc1,Oc1cnc[nH+]c1,891
acetoxy,CC(=O)Oc1ncc(O)cn1,CC(=O)Oc1ncc(O)c[nH+]1,912
acetyl,CC(=O)c1ncc(O)cn1,CC(=O)c1ncc(O)c[nH+]1,916
chloro,Oc1cnc(Cl)nc1,Oc1cnc(Cl)[nH+]c1,872
benzyl,Oc1cnc(Cc2ccccc2)nc1,Oc1cnc(Cc2ccccc2)[nH+]c1,938
cyclopropyl,Oc1cnc(C2CC2)nc1,Oc1cnc(C2CC2)[nH+]c1,926
fluoro,Oc1cnc(F)nc1,Oc1cnc(F)[nH+]c1,853
trifluoromethyl,Oc1cnc(C(F)(F)F)nc1,Oc1cnc(C(F)(F)F)[nH+]c1,856
nitro,O=[N+]([O-])c1ncc(O)cn1,O=[N+]([O-])c1ncc(O)c[nH+]1,844
ethynyl,C#Cc1ncc(O)cn1,C#Cc1ncc(O)c[nH+]1,897
phenyl,Oc1cnc(-c2ccccc2)nc1,Oc1cnc(-c2ccccc2)[nH+]c1,920
ethyl,CCc1ncc(O)cn1,CCc1ncc(O)c[nH+]1,918
mercapto,Oc1cnc(S)nc1,Oc1cnc(S)[nH+]c1,893